# Conformers of CO[C@](O)(CC(=O)O)Cc1ccc(F)cc1, computed (isolated molecules, atoms numbered as in the SMILES, hydrogens last, from a machine-learned potential, ±0.4 kJ/mol)

conformer: shape | energy above the lowest (kJ/mol)
- 1: C1-O2-C3-O4 -60°; O2-C3-O4-H20 -68°; O2-C3-C5-C6 50°; C3-C5-C6-O7 -126°; C5-C6-O8-H23 -179° | 0.00
- 2: C1-O2-C3-O4 -45°; O2-C3-O4-H20 -69°; O2-C3-C5-C6 61°; C3-C5-C6-O7 41°; C5-C6-O8-H23 -179°; hydrogen bond O4-H···O7 1.91 Å | 0.75
- 3: C1-O2-C3-O4 54°; O2-C3-O4-H20 71°; O2-C3-C5-C6 -53°; C3-C5-C6-O7 -74°; C5-C6-O8-H23 -179° | 1.13
- 4: C1-O2-C3-O4 46°; O2-C3-O4-H20 -152°; O2-C3-C5-C6 167°; C3-C5-C6-O7 -37°; C5-C6-O8-H23 178°; hydrogen bond O4-H···O7 1.86 Å | 1.72
- 5: C1-O2-C3-O4 64°; O2-C3-O4-H20 -92°; O2-C3-C5-C6 80°; C3-C5-C6-O7 33°; C5-C6-O8-H23 -177°; hydrogen bond O4-H···O7 1.87 Å | 3.32